**Calculated bond lengths and angles (isolated molecules, atoms numbered as in the SMILES, hydrogens last)**

**OCC(=S)OCc1ccccc1**

bond,length (Å)
O1-C2,1.396
C2-C3,1.510
C3=S4,1.631
C3-O5,1.322
O5-C6,1.447
C6-C7,1.494
C7:C8,1.393
C8:C9,1.390
C9:C10,1.390
C10:C11,1.391
C11:C12,1.389
C12:C7,1.393
O1-H13,0.968
C2-H14,1.093
C2-H15,1.094
C6-H16,1.089
C6-H17,1.089
C8-H18,1.082
C9-H19,1.081
C10-H20,1.081
C11-H21,1.081
C12-H22,1.082

angle,value (degrees)
O1-C2-C3,114.0
C2-C3-S4,123.8
C2-C3-O5,109.6
S4-C3-O5,126.7
C3-O5-C6,118.0
O5-C6-C7,107.3
C6-C7-C8,120.4
C6-C7-C12,120.2
C8-C7-C12,119.4
C7-C8-C9,120.4
C8-C9-C10,120.0
C9-C10-C11,120.0
C10-C11-C12,120.0
C11-C12-C7,120.4

**C=C(CC)CO/C=C/c1ccc(C#N)cc1**

bond,length (Å)
C1=C2,1.334
C2-C3,1.501
C3-C4,1.527
C2-C5,1.507
C5-O6,1.426
O6-C7,1.348
C7=C8,1.341
C8-C9,1.464
C9:C10,1.402
C10:C11,1.384
C11:C12,1.397
C12-C13,1.433
C13#N14,1.159
C12:C15,1.395
C15:C16,1.386
C16:C9,1.400
C1-H17,1.081
C1-H18,1.083
C3-H19,1.090
C3-H20,1.093
C4-H21,1.089
C4-H22,1.090
C4-H23,1.088
C5-H24,1.092
C5-H25,1.089
C7-H26,1.081
C8-H27,1.080
C10-H28,1.081
C11-H29,1.080
C15-H30,1.080
C16-H31,1.082

angle,value (degrees)
C1-C2-C3,123.0
C1-C2-C5,120.0
C3-C2-C5,116.9
C2-C3-C4,113.0
C2-C5-O6,113.4
C5-O6-C7,117.4
O6-C7-C8,127.9
C7-C8-C9,122.9
C8-C9-C10,122.9
C8-C9-C16,118.9
C10-C9-C16,118.1
C9-C10-C11,121.0
C10-C11-C12,120.0
C11-C12-C13,120.1

**CCCNC(=O)NCNC(C)=O**

bond,length (Å)
C1-C2,1.522
C2-C3,1.524
C3-N4,1.451
N4-C5,1.364
C5=O6,1.222
C5-N7,1.384
N7-C8,1.445
C8-N9,1.447
N9-C10,1.361
C10-C11,1.506
C10=O12,1.222
C1-H13,1.089
C1-H14,1.089
C1-H15,1.089
C2-H16,1.092
C2-H17,1.094
C3-H18,1.090
C3-H19,1.088
N4-H20,1.005
N7-H21,1.008
C8-H22,1.085
C8-H23,1.084
N9-H24,1.005
C11-H25,1.085
C11-H26,1.090
C11-H27,1.087

angle,value (degrees)
C1-C2-C3,113.1
C2-C3-N4,113.4
C3-N4-C5,121.3
N4-C5-O6,123.7
N4-C5-N7,114.3
O6-C5-N7,122.0
C5-N7-C8,116.1
N7-C8-N9,114.1
C8-N9-C10,118.7
N9-C10-C11,115.9
N9-C10-O12,121.6
C11-C10-O12,122.5